Computed vibrations of CO[C@H]1OC[C@H](C=O)C[C@@H]1NO, C7H13NO4 (isolated molecules, harmonic)

Frequencies (harmonic, cm-1): 62, 85, 94, 121, 144, 162, 214, 215, 258, 315, 327, 337, 371, 385, 438, 507, 603, 644, 676, 767, 825, 861, 889, 920, 936, 967, 1001, 1030, 1040, 1089, 1102, 1110, 1135, 1165, 1188, 1198, 1226, 1244, 1264, 1308, 1319, 1349, 1366, 1385, 1395, 1397, 1410, 1422, 1429, 1480, 1485, 1496, 1499, 1505, 1521, 1776, 2936, 3010, 3021, 3045, 3047, 3065, 3085, 3093, 3113, 3135, 3153, 3479, 3844
Zero-point energy: 5.733 eV
Entropy at 298.15 K (vibrations below 60 cm^-1 counted as 60): 453.6 J/(mol K)
Rotational constants (GHz): 1.402, 0.785, 0.618